## Reaction thermochemistry, computed (gas phase, 298.15 K, machine-learned potential, ±1.2 kcal/mol)

reaction	type	ΔH (kcal/mol)	ΔG (kcal/mol)
Cc1c[nH]nc1CC1CCc2ncccc2CC1NCNO + ClCl = Cc1c[nH]nc1CC1CCc2nc(Cl)ccc2CC1NCNO + Cl	chlorination of the aromatic ring	-30.8	-30.3
Cc1c[nH]nc1CC1CCc2ncccc2CC1NCNO + O[N+](=O)[O-] = Cc1c(CC2CCc3ncccc3CC2NCNO)n[nH]c1[N+](=O)[O-] + O	nitration of the aromatic ring with nitric acid	-28.0	-26.6
Cc1c[nH]nc1CC1CCc2ncccc2CC1NCNO + ClCl = Cc1c[nH]nc1CC1CCc2ncccc2CC1(Cl)NCNO + Cl	chlorination of a saturated carbon	-34.4	-34.1
Cc1c[nH]nc1CC1CCc2ncccc2CC1NCNO + O[N+](=O)[O-] = Cc1c[nH]nc1CC1CCc2ncc([N+](=O)[O-])cc2CC1NCNO + O	nitration of the aromatic ring with nitric acid	-32.1	-30.0